Calculated reaction energies (gas phase, 298.15 K, machine-learned potential, ±3 kJ/mol)

reaction                                                                                type                                                reaction enthalpy (kJ/mol)
CC#CCC(=NO)OC(C)=O + C (methane) ⇌ C#CC (propyne) + CCC(=NO)OC(C)=O                     exchange of groups with methane                     15
CC#CCC(=NO)OC(C)=O + [H][H] (hydrogen) ⇌ CC#CCC(NO)OC(C)=O                              hydrogenation of the C=N bond                       -82
CC#CCC(=NO)OC(C)=O + ClCl (chlorine) ⇌ CC#CC(Cl)C(=NO)OC(C)=O + Cl (hydrogen chloride)  chlorination of a saturated carbon                  -104
CC#CCC(=NO)OC(C)=O + ClCl (chlorine) ⇌ CC#CCC(=NO)OC(=O)CCl + Cl (hydrogen chloride)    chlorination of a saturated carbon                  -94
CC(=O)n1ccc(O)c1 + O (water) ⇌ CC(O)(O)n1ccc(O)c1                                       hydration of the carbonyl group                     13
CC(=O)n1ccc(O)c1 + C#N (hydrogen cyanide) ⇌ CC(O)(C#N)n1ccc(O)c1                        addition of hydrogen cyanide to the carbonyl group  9
CC(=O)n1ccc(O)c1 + C (methane) ⇌ CC (ethane) + O=Cn1ccc(O)c1                            exchange of groups with methane                     37
CC(=O)n1ccc(O)c1 + ClCl (chlorine) ⇌ CC(=O)n1cc(O)c(Cl)c1 + Cl (hydrogen chloride)      chlorination of the aromatic ring                   -116
COCC(O)C(=O)CO + ClCl (chlorine) ⇌ COCC(O)C(=O)C(O)Cl + Cl (hydrogen chloride)          chlorination of a saturated carbon                  -126
COCC(O)C(=O)CO + CO (methanol) ⇌ COCC(O)C(O)(CO)OC                                      addition of methanol to the carbonyl group          -41
COCC(O)C(=O)CO ⇌ COC=CC(=O)CO + O (water)                                               loss of water                                       11
COCC(O)C(=O)CO + NO (hydroxylamine) ⇌ COCC(O)C(CO)=NO + O (water)                       oxime formation                                     -42